## Calculated vibrations of N#Cc1ccc(COC[C@@H]2CO2)cc1, C11H11NO2 (gas phase, harmonic)

Harmonic vibrations (cm^-1): 28, 38, 64, 87, 125, 146, 174, 259, 276, 355, 372, 398, 407, 422, 519, 533, 549, 575, 654, 703, 755, 792, 831, 858, 862, 869, 927, 967, 979, 991, 993, 1040, 1046, 1102, 1128, 1130, 1161, 1163, 1192, 1197, 1218, 1238, 1275, 1289, 1316, 1327, 1349, 1371, 1403, 1446, 1462, 1486, 1507, 1534, 1547, 1615, 1660, 2281, 3019, 3047, 3100, 3106, 3115, 3144, 3188, 3193, 3209, 3210, 3212
Zero-point energy: 523.6 kJ/mol
Entropy at 298.15 K (vibrations below 60 cm^-1 counted as 60): 469.9 J/(mol K)
Rotational constants (GHz): 1.447, 0.358, 0.319